Calculated conformers of C=C[C@H](C[C@@H](C=C)[Si](C)(C)C)[S@@](C)=O (gas phase, atoms numbered as in the SMILES, hydrogens last, machine-learned potential, ±0.004 eV)

{"conformer": "1", "shape": "C1-C2-C3-C4 -117°; C2-C3-C4-C5 66°; C3-C4-C5-C6 63°; C4-C5-C6-C7 -130°; C4-C5-Si8-C9 -61°", "relative_energy_ev": 0.000}
{"conformer": "2", "shape": "C1-C2-C3-C4 -140°; C2-C3-C4-C5 81°; C3-C4-C5-C6 67°; C4-C5-C6-C7 20°; C4-C5-Si8-C9 65°", "relative_energy_ev": 0.021}
{"conformer": "3", "shape": "C1-C2-C3-C4 7°; C2-C3-C4-C5 78°; C3-C4-C5-C6 66°; C4-C5-C6-C7 -133°; C4-C5-Si8-C9 176°", "relative_energy_ev": 0.043}
{"conformer": "4", "shape": "C1-C2-C3-C4 -119°; C2-C3-C4-C5 179°; C3-C4-C5-C6 176°; C4-C5-C6-C7 16°; C4-C5-Si8-C9 80°", "relative_energy_ev": 0.107}
{"conformer": "5", "shape": "C1-C2-C3-C4 -121°; C2-C3-C4-C5 147°; C3-C4-C5-C6 56°; C4-C5-C6-C7 -128°; C4-C5-Si8-C9 -68°", "relative_energy_ev": 0.109}